# Calculated electron affinities of radicals (isolated molecules, 298.15 K, from a machine-learned potential, ±1.9 kJ/mol)

{"radical": "C[C](O)C(=O)OCBr", "anion": "C[C-](O)C(=O)OCBr", "electron_affinity_kj_per_mol": 161.4}
{"radical": "CC([O])C(=O)OCBr", "anion": "CC([O-])C(=O)OCBr", "electron_affinity_kj_per_mol": 270.3}
{"radical": "CC(=CC(N)=O)C([O])=O", "anion": "CC(=CC(N)=O)C(=O)[O-]", "electron_affinity_kj_per_mol": 398.3}
{"radical": "[NH]c1cccnc1O", "anion": "[NH-]c1cccnc1O", "electron_affinity_kj_per_mol": 197.5}
{"radical": "Nc1cccnc1[O]", "anion": "Nc1cccnc1[O-]", "electron_affinity_kj_per_mol": 221.7}
{"radical": "CC#C[CH]C(=O)OOC", "anion": "CC#C[CH-]C(=O)OOC", "electron_affinity_kj_per_mol": 197.4}
{"radical": "CN(C)C([O])CC=O", "anion": "CN(C)C([O-])CC=O", "electron_affinity_kj_per_mol": 255.5}
{"radical": "CN(C)C(O)[CH]C=O", "anion": "CN(C)C(O)[CH-]C=O", "electron_affinity_kj_per_mol": 236.3}
{"radical": "[O]B(O)c1cncnn1", "anion": "[O-]B(O)c1cncnn1", "electron_affinity_kj_per_mol": 356.9}
{"radical": "COCOC(=O)[C](N)O", "anion": "COCOC(=O)[C-](N)O", "electron_affinity_kj_per_mol": 101.5}
{"radical": "COCOC(=O)C([NH])O", "anion": "COCOC(=O)C([NH-])O", "electron_affinity_kj_per_mol": 185.3}
{"radical": "COCOC(=O)C(N)[O]", "anion": "COCOC(=O)C(N)[O-]", "electron_affinity_kj_per_mol": 262.8}
{"radical": "CC[C](Br)C=O", "anion": "CC[C-](Br)C=O", "electron_affinity_kj_per_mol": 196.8}